**Electron affinities of radicals (calculated, gas phase, 298.15 K, ±3 kJ/mol)**

radical: anion | electron affinity (kJ/mol)
[NH]C(=O)c1cnccc1Cc1ccccc1: [NH-]C(=O)c1cnccc1Cc1ccccc1 | 326.7